**Computed bond dissociation enthalpies (isolated molecules, 298.15 K, ±2 kJ/mol)**

CNC(=O)CCF

bond,radicals formed,bond dissociation enthalpy (kJ/mol)
C-N,methyl radical ([CH3]) + [NH]C(=O)CCF,399
C-N,C[NH] + O=[C]CCF,409
C-C,CN[C]=O + [CH2]CF,370
C-C,[CH2]C(=O)NC + [CH2]F,371
C-F,[CH2]CC(=O)NC + fluorine atom ([F]),473
C-H,[CH2]NC(=O)CCF + hydrogen atom ([H]),391
N-H,C[N]C(=O)CCF + hydrogen atom ([H]),452
C-H,CNC(=O)[CH]CF + hydrogen atom ([H]),402
C-H,CNC(=O)C[CH]F + hydrogen atom ([H]),416

OCC1COC(CO)C1

bond,radicals formed,bond dissociation enthalpy (kJ/mol)
C-O,hydroxyl radical ([OH]) + [CH2]C1COC(CO)C1,397
C-C,[CH2]O + OCC1C[CH]CO1,359
C-C,OCC1C[CH]OC1 + [CH2]O,356
C-O,[CH2]C1CC(CO)CO1 + hydroxyl radical ([OH]),406
O-H,[O]CC1COC(CO)C1 + hydrogen atom ([H]),444
C-H,O[CH]C1COC(CO)C1 + hydrogen atom ([H]),396
C-H,OC[C]1COC(CO)C1 + hydrogen atom ([H]),411
C-H,OCC1[CH]OC(CO)C1 + hydrogen atom ([H]),395
C-H,OC[C]1CC(CO)CO1 + hydrogen atom ([H]),389
C-H,O[CH]C1CC(CO)CO1 + hydrogen atom ([H]),397
O-H,[O]CC1CC(CO)CO1 + hydrogen atom ([H]),451
C-H,OCC1[CH]C(CO)OC1 + hydrogen atom ([H]),408

N#CC(C[SiH3])C(N)=O

bond,radicals formed,bond dissociation enthalpy (kJ/mol)
C-C,[C]#N + NC(=O)[CH]C[SiH3],461
C-C,N#C[CH]C(N)=O + [CH2][SiH3],325
C-Si,[CH2]C(C#N)C(N)=O + [SiH3],365
C-C,N#C[CH]C[SiH3] + N[C]=O,319
C-N,N#CC([C]=O)C[SiH3] + amino radical ([NH2]),432
C-H,N#C[C](C[SiH3])C(N)=O + hydrogen atom ([H]),353
C-H,N#CC([CH][SiH3])C(N)=O + hydrogen atom ([H]),413
Si-H,N#CC(C[SiH2])C(N)=O + hydrogen atom ([H]),387
N-H,N#CC(C[SiH3])C([NH])=O + hydrogen atom ([H]),484

O=C(C=CCC1CC1)CO

bond,radicals formed,bond dissociation enthalpy (kJ/mol)
C-C,O=[C]CO + [CH]=CCC1CC1,420
C-C,[CH]=CC(=O)CO + [CH2]C1CC1,416
C-C,[CH2]C=CC(=O)CO + [CH]1CC1,342
C-C,O=[C]C=CCC1CC1 + [CH2]O,344
C-O,[CH2]C(=O)C=CCC1CC1 + hydroxyl radical ([OH]),378
C-H,O=C([C]=CCC1CC1)CO + hydrogen atom ([H]),460
C-H,O=C(C=[C]CC1CC1)CO + hydrogen atom ([H]),453
C-H,O=C(C=C[CH]C1CC1)CO + hydrogen atom ([H]),335
C-H,O=C(C=CC[C]1CC1)CO + hydrogen atom ([H]),446
C-H,O=C(C=CCC1[CH]C1)CO + hydrogen atom ([H]),456
C-H,O=C([CH]O)C=CCC1CC1 + hydrogen atom ([H]),335
O-H,[O]CC(=O)C=CCC1CC1 + hydrogen atom ([H]),453

COC(O)(O)Cc1ccccc1

bond,radicals formed,bond dissociation enthalpy (kJ/mol)
C-O,methyl radical ([CH3]) + [O]C(O)(O)Cc1ccccc1,369
C-O,methoxy radical (C[O]) + O[C](O)Cc1ccccc1,395
C-O,CO[C](O)Cc1ccccc1 + hydroxyl radical ([OH]),437
C-C,CO[C](O)O + benzyl radical ([CH2]c1ccccc1),330
C-C,[CH2]C(O)(O)OC + phenyl radical ([c]1ccccc1),443
C-H,[CH2]OC(O)(O)Cc1ccccc1 + hydrogen atom ([H]),408
O-H,COC([O])(O)Cc1ccccc1 + hydrogen atom ([H]),465
C-H,COC(O)(O)[CH]c1ccccc1 + hydrogen atom ([H]),389
C-H,COC(O)(O)Cc1[c]cccc1 + hydrogen atom ([H]),474
C-H,COC(O)(O)Cc1c[c]ccc1 + hydrogen atom ([H]),471
C-H,COC(O)(O)Cc1cc[c]cc1 + hydrogen atom ([H]),472

COCCC(O)(OC)c1ccc(OC)cc1

bond,radicals formed,bond dissociation enthalpy (kJ/mol)
C-O,methyl radical ([CH3]) + COc1ccc(C(O)(CC[O])OC)cc1,354
C-O,methoxy radical (C[O]) + [CH2]CC(O)(OC)c1ccc(OC)cc1,369
C-C,[CH2]OC + [CH2]C(O)(OC)c1ccc(OC)cc1,382
C-C,[CH2]COC + CO[C](O)c1ccc(OC)cc1,354
C-O,COCC[C](OC)c1ccc(OC)cc1 + hydroxyl radical ([OH]),394
C-O,COCC[C](O)c1ccc(OC)cc1 + methoxy radical (C[O]),334
C-O,COCCC([O])(O)c1ccc(OC)cc1 + methyl radical ([CH3]),360
C-C,COCC[C](O)OC + COc1cc[c]cc1,424
C-O,COCCC(O)(OC)c1cc[c]cc1 + methoxy radical (C[O]),426
C-O,COCCC(O)(OC)c1ccc([O])cc1 + methyl radical ([CH3]),269
C-H,[CH2]OCCC(O)(OC)c1ccc(OC)cc1 + hydrogen atom ([H]),406
C-H,CO[CH]CC(O)(OC)c1ccc(OC)cc1 + hydrogen atom ([H]),405
C-H,COC[CH]C(O)(OC)c1ccc(OC)cc1 + hydrogen atom ([H]),429
O-H,COCCC([O])(OC)c1ccc(OC)cc1 + hydrogen atom ([H]),462
C-H,[CH2]OC(O)(CCOC)c1ccc(OC)cc1 + hydrogen atom ([H]),406
C-H,COCCC(O)(OC)c1[c]cc(OC)cc1 + hydrogen atom ([H]),475
C-H,COCCC(O)(OC)c1c[c]c(OC)cc1 + hydrogen atom ([H]),470
C-H,[CH2]Oc1ccc(C(O)(CCOC)OC)cc1 + hydrogen atom ([H]),408

CN(C)C1CCN(Br)C(=O)C1

bond,radicals formed,bond dissociation enthalpy (kJ/mol)
C-N,methyl radical ([CH3]) + C[N]C1CCN(Br)C(=O)C1,324
C-N,C[N]C + O=C1C[CH]CCN1Br,326
Br-N,CN(C)C1CC[N]C(=O)C1 + bromine atom ([Br]),221
C-H,[CH2]N(C)C1CCN(Br)C(=O)C1 + hydrogen atom ([H]),384
C-H,CN(C)[C]1CCN(Br)C(=O)C1 + hydrogen atom ([H]),383
C-H,CN(C)C1[CH]CN(Br)C(=O)C1 + hydrogen atom ([H]),416
C-H,CN(C)C1C[CH]N(Br)C(=O)C1 + hydrogen atom ([H]),388
C-H,CN(C)C1[CH]C(=O)N(Br)CC1 + hydrogen atom ([H]),394

CC(Cl)C[N+](=O)[O-]

bond,radicals formed,bond dissociation enthalpy (kJ/mol)
C-C,methyl radical ([CH3]) + O=[N+]([O-])C[CH]Cl,373
C-Cl,C[CH]C[N+](=O)[O-] + chlorine atom ([Cl]),347
C-C,C[CH]Cl + [CH2][N+](=O)[O-],364
C-H,[CH2]C(Cl)C[N+](=O)[O-] + hydrogen atom ([H]),428
C-H,C[C](Cl)C[N+](=O)[O-] + hydrogen atom ([H]),400
C-H,CC(Cl)[CH][N+](=O)[O-] + hydrogen atom ([H]),411
C-N,[CH2]C(C)Cl + O=[N+][O-],249